Computed bond dissociation enthalpies (isolated molecules, 298.15 K, machine-learned potential, ±0.019 eV)

**CC(C)S(C)(=O)=O**

| bond | radicals formed | bond dissociation enthalpy (eV) |
| --- | --- | --- |
| C-S | CC(C)[S](=O)=O + methyl radical ([CH3]) | 3.077 |
| C-S | isopropyl radical (C[CH]C) + C[S](=O)=O | 3.096 |
| C-C | methyl radical ([CH3]) + C[CH]S(C)(=O)=O | 3.919 |
| C-H | C[C](C)S(C)(=O)=O + hydrogen atom ([H]) | 4.207 |
| C-H | [CH2]C(C)S(C)(=O)=O + hydrogen atom ([H]) | 4.380 |
| C-H | [CH2]S(=O)(=O)C(C)C + hydrogen atom ([H]) | 4.520 |

**(4-fluorophenyl)acetylene (C#Cc1ccc(F)cc1)**

| bond | radicals formed | bond dissociation enthalpy (eV) |
| --- | --- | --- |
| C-H | C#Cc1[c]cc(F)cc1 + hydrogen atom ([H]) | 4.955 |
| C-H | C#Cc1c[c]c(F)cc1 + hydrogen atom ([H]) | 5.005 |
| C-F | C#Cc1cc[c]cc1 + fluorine atom ([F]) | 5.490 |
| C-H | [C]#Cc1ccc(F)cc1 + hydrogen atom ([H]) | 5.664 |
| C-C | [C]#C + Fc1cc[c]cc1 | 6.086 |

**CCCCSC**

| bond | radicals formed | bond dissociation enthalpy (eV) |
| --- | --- | --- |
| C-S | [CH2]CCC + C[S] | 3.148 |
| C-S | CCCC[S] + methyl radical ([CH3]) | 3.166 |
| C-C | [CH2]CC + [CH2]SC | 3.527 |
| C-C | ethyl radical ([CH2]C) + [CH2]CSC | 3.797 |
| C-C | methyl radical ([CH3]) + [CH2]CCSC | 3.874 |
| C-H | CCC[CH]SC + hydrogen atom ([H]) | 4.014 |
| C-H | [CH2]SCCCC + hydrogen atom ([H]) | 4.040 |
| C-H | CC[CH]CSC + hydrogen atom ([H]) | 4.227 |
| C-H | C[CH]CCSC + hydrogen atom ([H]) | 4.280 |
| C-H | [CH2]CCCSC + hydrogen atom ([H]) | 4.397 |